Calculated vibrations (gas phase, harmonic):

C1Cc2[nH]nnc2[C@H](OC[C@@]23CCC[C@H]2OCC3)C1, C14H21N3O2

Harmonic vibrations (cm^-1): 16, 25, 53, 94, 114, 130, 163, 174, 196, 225, 243, 249, 303, 344, 358, 372, 382, 443, 484, 512, 539, 574, 579, 600, 654, 674, 704, 707, 725, 766, 802, 813, 830, 860, 876, 883, 901, 933, 947, 962, 970, 981, 992, 1002, 1012, 1023, 1039, 1063, 1067, 1082, 1104, 1115, 1126, 1164, 1176, 1184, 1195, 1198, 1204, 1220, 1222, 1240, 1243, 1262, 1266, 1279, 1283, 1293, 1300, 1323, 1327, 1335, 1355, 1363, 1376, 1379, 1384, 1387, 1393, 1405, 1432, 1450, 1477, 1488, 1493, 1498, 1502, 1506, 1525, 1526, 1528, 1537, 1641, 2925, 3016, 3020, 3029, 3040, 3043, 3050, 3055, 3062, 3067, 3075, 3081, 3094, 3098, 3101, 3105, 3108, 3115, 3128, 3130, 3664
Zero-point energy: 218.9 kcal/mol
Entropy at 298.15 K (vibrations below 60 cm^-1 counted as 60): 531.0 J/(mol K)
Rotational constants (GHz): 0.705, 0.264, 0.220

C1Cc2[nH]nnc2[C@H](OC[C@@]23CCC[C@@H]2OCC3)C1, C14H21N3O2

Harmonic vibrations (cm^-1): 8, 27, 48, 80, 110, 132, 177, 193, 195, 240, 272, 278, 303, 321, 363, 385, 404, 433, 453, 509, 558, 574, 576, 613, 621, 668, 675, 709, 726, 798, 802, 840, 855, 863, 880, 898, 923, 939, 949, 959, 968, 983, 993, 1006, 1021, 1024, 1041, 1055, 1062, 1084, 1105, 1115, 1131, 1150, 1151, 1176, 1196, 1203, 1207, 1221, 1226, 1242, 1258, 1267, 1277, 1280, 1292, 1302, 1312, 1326, 1333, 1338, 1352, 1353, 1367, 1376, 1384, 1386, 1393, 1395, 1406, 1438, 1477, 1477, 1488, 1491, 1494, 1498, 1509, 1520, 1525, 1526, 1642, 2981, 2991, 3017, 3020, 3029, 3041, 3046, 3047, 3048, 3050, 3050, 3054, 3081, 3093, 3100, 3103, 3106, 3107, 3115, 3118, 3665
Zero-point energy: 218.8 kcal/mol
Entropy at 298.15 K (vibrations below 60 cm^-1 counted as 60): 529.0 J/(mol K)
Rotational constants (GHz): 0.640, 0.270, 0.235

C[C@H]1C[C@H](NO)[C@H]2CCCC[C@@H]2S1, C10H19NOS

Harmonic vibrations (cm^-1): 69, 93, 112, 128, 177, 216, 232, 274, 290, 308, 324, 348, 356, 367, 383, 432, 442, 478, 524, 576, 664, 670, 776, 814, 854, 863, 874, 897, 913, 937, 961, 975, 985, 1020, 1040, 1070, 1073, 1085, 1102, 1113, 1125, 1151, 1163, 1178, 1210, 1233, 1240, 1264, 1289, 1302, 1315, 1323, 1331, 1344, 1352, 1370, 1376, 1377, 1382, 1390, 1397, 1406, 1414, 1488, 1488, 1491, 1495, 1499, 1500, 1507, 1508, 2995, 3002, 3006, 3018, 3026, 3027, 3032, 3036, 3044, 3056, 3073, 3077, 3079, 3084, 3090, 3108, 3130, 3489, 3842
Zero-point energy: 180.0 kcal/mol
Entropy at 298.15 K (vibrations below 60 cm^-1 counted as 60): 463.5 J/(mol K)
Rotational constants (GHz): 0.809, 0.684, 0.430

C[C@H]1C[C@H](NO)[C@@H]2CCCC[C@H]2S1, C10H19NOS

Harmonic vibrations (cm^-1): 67, 87, 93, 159, 173, 216, 221, 239, 287, 317, 323, 332, 348, 354, 374, 415, 435, 465, 503, 619, 659, 708, 760, 816, 843, 865, 878, 898, 914, 934, 964, 979, 989, 1030, 1042, 1064, 1065, 1089, 1104, 1117, 1124, 1142, 1159, 1178, 1205, 1235, 1246, 1271, 1292, 1303, 1310, 1324, 1327, 1355, 1362, 1372, 1378, 1386, 1387, 1395, 1398, 1412, 1418, 1478, 1487, 1491, 1495, 1498, 1504, 1506, 1507, 2980, 3005, 3012, 3020, 3023, 3026, 3032, 3034, 3043, 3058, 3062, 3078, 3079, 3082, 3084, 3109, 3120, 3504, 3834
Zero-point energy: 180.0 kcal/mol
Entropy at 298.15 K (vibrations below 60 cm^-1 counted as 60): 466.8 J/(mol K)
Rotational constants (GHz): 0.949, 0.591, 0.403

C[C@H]1C[C@@H](NO)[C@H]2CCCC[C@H]2S1, C10H19NOS

Harmonic vibrations (cm^-1): 70, 94, 129, 133, 173, 221, 232, 234, 263, 296, 304, 322, 358, 379, 401, 436, 465, 507, 535, 606, 622, 687, 721, 791, 850, 858, 894, 911, 925, 931, 943, 967, 1014, 1037, 1050, 1056, 1074, 1081, 1110, 1117, 1121, 1136, 1168, 1183, 1206, 1238, 1242, 1276, 1286, 1303, 1308, 1326, 1338, 1339, 1358, 1365, 1373, 1388, 1392, 1395, 1411, 1415, 1423, 1485, 1485, 1491, 1494, 1497, 1501, 1506, 1506, 2961, 3003, 3008, 3013, 3018, 3024, 3032, 3035, 3037, 3047, 3075, 3076, 3081, 3086, 3098, 3112, 3122, 3474, 3834
Zero-point energy: 180.0 kcal/mol
Entropy at 298.15 K (vibrations below 60 cm^-1 counted as 60): 463.9 J/(mol K)
Rotational constants (GHz): 0.739, 0.738, 0.430

CC(=O)/C=C/P, C4H7OP

Harmonic vibrations (cm^-1): 104, 141, 146, 160, 202, 290, 461, 526, 540, 746, 758, 820, 882, 906, 1004, 1021, 1047, 1104, 1244, 1282, 1313, 1398, 1479, 1489, 1638, 1735, 2411, 2432, 3048, 3119, 3152, 3166, 3170
Zero-point energy: 61.4 kcal/mol
Entropy at 298.15 K (vibrations below 60 cm^-1 counted as 60): 359.9 J/(mol K)
Rotational constants (GHz): 8.268, 1.189, 1.054